Computed positions (Å), relaxed positions (Å), forces (kJ/mol/Å, ±0.9) and work on the way back, half of force times distance (kJ/mol), distorted molecules. Atoms in the order of the SMILES, hydrogens last

C=C/C=C\C(=O)OCCCl:

atom x y z x0 y0 z0 Fx Fy Fz work
C1 2.319 1.149 -3.092 2.319 1.149 -3.092 6.3 -60.2 15.8 0.0
C2 1.465 0.771 -2.130 1.465 0.771 -2.130 -141.4 452.2 -34.8 0.0
C3 1.251 -0.388 -1.485 1.470 -0.588 -1.620 902.1 -486.9 -686.3 193.8
C4 0.683 -1.109 -0.662 0.683 -1.109 -0.662 -482.9 -173.8 532.3 0.0
C5 -0.360 -0.369 0.067 -0.360 -0.369 0.067 -87.2 -51.7 103.1 0.0
O6 -0.684 0.785 -0.085 -0.684 0.785 -0.085 8.3 -2.9 -7.1 0.0
O7 -0.947 -1.181 0.977 -0.947 -1.181 0.977 -14.2 8.3 11.8 0.0
C8 -2.002 -0.586 1.740 -2.002 -0.586 1.740 -3.7 -4.0 4.9 0.0
C9 -1.424 0.244 2.865 -1.424 0.244 2.865 1.1 2.3 1.0 0.0
Cl10 -2.758 0.839 3.884 -2.758 0.839 3.884 0.3 -0.2 -0.5 0.0
H11 3.033 0.454 -3.513 3.033 0.454 -3.513 0.7 -9.6 2.8 0.0
H12 2.319 2.158 -3.475 2.319 2.158 -3.475 -7.9 -0.4 8.1 0.0
H13 0.755 1.467 -1.714 0.755 1.467 -1.714 2.2 109.5 -43.9 0.0
H14 2.199 -1.253 -2.072 2.199 -1.253 -2.072 -214.7 205.1 129.1 0.0
H15 0.797 -2.145 -0.378 0.797 -2.145 -0.378 33.6 13.1 -37.0 0.0
H16 -2.628 0.027 1.097 -2.628 0.027 1.097 0.0 0.3 -0.2 0.0
H17 -2.576 -1.418 2.137 -2.576 -1.418 2.137 -1.5 0.3 0.4 0.0
H18 -0.892 1.108 2.480 -0.892 1.108 2.480 -0.7 -1.5 0.8 0.0
H19 -0.771 -0.353 3.494 -0.771 -0.353 3.494 -0.4 -0.1 -0.2 0.0

Sum of the work: 193.8 kJ/mol. Energy above the relaxed shape: 237.6 kJ/mol

CC(=O)N[C@@H]1C[C@H]1C=O:

atom x y z x0 y0 z0 Fx Fy Fz work
C1 0.339 -2.018 -2.274 0.339 -2.018 -2.274 -12.5 -49.8 120.3 0.0
C2 0.032 -1.487 -0.805 0.041 -1.409 -0.927 116.4 983.1 -1610.3 137.1
O3 -0.033 -2.061 0.096 -0.033 -2.061 0.096 -100.0 -820.9 1333.0 0.0
N4 -0.151 -0.055 -0.934 -0.151 -0.055 -0.934 2.2 -111.3 155.8 0.0
C5 -0.591 0.625 0.235 -0.591 0.625 0.235 -1.0 21.2 -34.1 0.0
C6 -0.101 2.003 0.474 -0.101 2.003 0.474 -6.8 0.1 8.3 0.0
C7 0.437 0.874 1.323 0.437 0.874 1.323 -0.9 2.6 14.3 0.0
C8 -0.064 0.753 2.708 -0.064 0.753 2.708 8.5 4.0 -11.6 0.0
O9 -1.126 1.207 3.068 -1.126 1.207 3.068 -8.6 1.6 5.6 0.0
H10 0.912 -1.345 -2.910 0.912 -1.345 -2.910 -3.2 12.3 30.1 0.0
H11 -0.600 -2.249 -2.775 -0.600 -2.249 -2.775 -2.4 0.4 9.1 0.0
H12 0.888 -2.943 -2.127 0.888 -2.943 -2.127 5.9 -11.8 -25.1 0.0
H13 -0.186 0.426 -1.815 -0.186 0.426 -1.815 -0.7 -34.4 -6.3 0.0
H14 -1.576 0.371 0.603 -1.576 0.371 0.603 -3.9 7.8 7.0 0.0
H15 0.579 2.430 -0.247 0.579 2.430 -0.247 -1.1 -2.2 -0.7 0.0
H16 -0.775 2.683 0.972 -0.775 2.683 0.972 3.0 0.1 2.2 0.0
H17 1.431 0.509 1.122 1.431 0.509 1.122 3.9 -0.1 -0.3 0.0
H18 0.578 0.199 3.410 0.578 0.199 3.410 1.6 -2.3 2.9 0.0

Sum of the work: 137.1 kJ/mol. Energy above the relaxed shape: 119.9 kJ/mol

Nc1ccc(-c2ccc(-c3ccccc3)o2)cc1:

atom x y z x0 y0 z0 Fx Fy Fz work
N1 5.474 -0.364 -2.470 5.397 -0.403 -2.463 -784.3 -369.4 -200.3 36.7
C2 4.028 -0.321 -2.091 4.042 -0.317 -2.143 418.8 -1.1 -109.9 5.8
C3 3.651 -0.139 -0.803 3.632 -0.106 -0.826 -156.5 4.3 -67.4 2.3
C4 2.306 -0.105 -0.485 2.285 -0.081 -0.499 -40.3 -48.9 -60.9 0.3
C5 1.307 -0.328 -1.428 1.304 -0.267 -1.477 53.5 -7.2 -318.0 7.5
C6 -0.112 -0.274 -1.101 -0.109 -0.241 -1.144 132.5 19.6 -55.1 1.7
C7 -1.225 -0.389 -1.891 -1.250 -0.414 -1.872 -40.0 10.2 73.1 1.1
C8 -2.308 -0.184 -0.967 -2.338 -0.270 -0.964 -117.2 -67.7 -10.4 4.7
C9 -1.779 -0.007 0.299 -1.794 -0.019 0.261 119.4 -3.9 -310.6 5.0
C10 -2.317 0.195 1.551 -2.364 0.219 1.577 -191.2 62.3 386.3 10.3
C11 -1.513 0.454 2.705 -1.543 0.463 2.682 57.9 -48.5 -210.1 1.3
C12 -2.125 0.616 3.939 -2.101 0.690 3.934 213.0 77.4 47.3 5.3
C13 -3.477 0.612 4.138 -3.481 0.678 4.103 -218.8 20.3 94.7 -0.5
C14 -4.310 0.397 3.051 -4.304 0.436 3.005 192.3 -51.9 -217.4 4.6
C15 -3.726 0.172 1.772 -3.752 0.208 1.754 -32.7 0.0 -93.3 1.3
O16 -0.392 0.008 0.199 -0.434 0.001 0.159 -113.5 -50.9 -56.2 3.7
C17 1.721 -0.520 -2.890 1.721 -0.479 -2.795 3.0 52.3 412.0 20.6
C18 3.121 -0.480 -3.084 3.065 -0.506 -3.124 -330.8 -84.7 -276.6 15.9
H19 5.978 0.010 -1.842 6.005 0.087 -1.828 475.8 332.1 470.3 22.5
H20 5.635 -0.296 -3.418 5.612 -0.180 -3.421 66.1 49.0 -168.5 2.3
H21 4.336 0.031 -0.063 4.374 0.034 -0.051 164.5 28.0 165.9 4.2
H22 2.057 0.040 0.533 1.986 0.085 0.526 -43.1 17.4 76.1 1.7
H23 -1.290 -0.605 -2.967 -1.309 -0.621 -2.925 11.3 18.7 86.0 1.5
H24 -3.396 -0.309 -1.220 -3.387 -0.343 -1.192 135.1 32.9 41.1 0.6
H25 -0.396 0.507 2.464 -0.471 0.472 2.554 -162.3 1.0 107.2 10.9
H26 -1.434 0.895 4.728 -1.455 0.876 4.780 -29.9 -22.0 29.0 1.3
H27 -4.015 0.816 5.111 -3.911 0.856 5.077 121.7 -27.1 -96.8 7.4
H28 -5.355 0.367 3.089 -5.378 0.424 3.126 -123.9 7.2 39.8 2.4
H29 -4.356 0.009 0.835 -4.399 0.022 0.909 59.3 19.6 158.5 4.7
H30 0.893 -0.673 -3.615 0.985 -0.624 -3.574 121.1 12.8 28.4 6.5
H31 3.412 -0.661 -4.122 3.365 -0.679 -4.149 39.2 18.3 35.7 -1.6

Sum of the work: 191.8 kJ/mol. Energy above the relaxed shape: 192.7 kJ/mol

CC(C)(C)C[C@@](N)(O)C#N:

atom x y z x0 y0 z0 Fx Fy Fz work
C1 1.489 0.803 0.733 1.486 0.742 0.748 -31.1 -364.0 214.5 12.8
C2 0.649 -0.568 0.582 0.654 -0.520 0.525 182.2 359.5 -413.7 20.9
C3 -0.082 -0.838 1.750 -0.094 -0.869 1.812 -361.5 -147.6 362.6 15.7
C4 1.587 -1.696 0.160 1.594 -1.679 0.186 73.7 51.6 145.5 2.6
C5 -0.334 -0.343 -0.616 -0.312 -0.386 -0.668 251.2 -304.6 -277.9 16.5
C6 -1.177 0.831 -0.881 -1.191 0.860 -0.826 -82.1 150.1 306.1 11.2
N7 -2.219 0.770 -1.845 -2.205 0.720 -1.858 -133.8 -359.4 -8.0 8.1
O8 -1.822 1.115 0.427 -1.838 1.115 0.394 66.5 -42.9 -111.1 1.3
C9 -0.363 2.010 -1.194 -0.376 2.039 -1.239 411.3 543.2 -297.5 11.9
N10 0.325 2.941 -1.624 0.229 2.954 -1.604 -375.1 -493.9 241.8 17.2
H11 2.085 1.033 -0.072 2.030 1.030 -0.152 97.1 46.6 -199.2 5.2
H12 0.891 1.591 1.040 0.866 1.582 1.056 -122.5 144.6 29.8 1.1
H13 2.161 0.598 1.566 2.216 0.558 1.538 20.9 10.7 14.1 0.2
H14 -0.670 -1.832 1.682 -0.687 -1.777 1.681 40.4 152.5 -20.2 3.9
H15 0.541 -1.065 2.581 0.623 -1.051 2.613 92.4 4.0 80.0 5.1
H16 -0.778 -0.006 2.113 -0.761 -0.067 2.118 84.6 -121.8 -79.0 4.2
H17 2.227 -1.408 -0.655 2.194 -1.452 -0.696 -13.2 10.0 -71.2 1.5
H18 1.008 -2.578 -0.058 1.033 -2.594 -0.008 8.3 -45.7 -10.2 0.2
H19 2.336 -1.877 0.972 2.272 -1.871 1.018 -84.7 -20.2 -31.0 1.9
H20 0.288 -0.550 -1.614 0.255 -0.473 -1.598 -94.9 77.7 176.3 6.0
H21 -0.935 -1.246 -0.645 -1.005 -1.234 -0.637 -75.3 -4.9 19.1 2.7
H22 -2.645 -0.292 -1.783 -2.605 -0.209 -1.817 130.9 339.8 -54.5 17.6
H23 -1.823 0.948 -2.760 -1.820 0.863 -2.782 -26.5 -30.7 -21.9 1.5
H24 -2.513 1.717 0.173 -2.557 1.720 0.190 -59.0 45.1 5.3 1.4

Sum of the work: 170.7 kJ/mol. Energy above the relaxed shape: 177.6 kJ/mol